Tautomers, computed (gas phase, 298.15 K, from a machine-learned potential, ±1.5 kJ/mol)

{"tautomer_a": "N=C(O)CN=CCF", "tautomer_b": "NC(=O)CN=CCF", "delta_h_a_to_b_kj_per_mol": -51.7, "delta_g_a_to_b_kj_per_mol": -53.0, "b_at_equilibrium": ">99"}
{"tautomer_a": "NC(O)=CN=CCF", "tautomer_b": "NC(=O)CN=CCF", "delta_h_a_to_b_kj_per_mol": -67.9, "delta_g_a_to_b_kj_per_mol": -70.4, "b_at_equilibrium": ">99"}
{"tautomer_a": "C[Si](C)(C)C=C(N)S", "tautomer_b": "C[Si](C)(C)CC(N)=S", "delta_h_a_to_b_kj_per_mol": -63.0, "delta_g_a_to_b_kj_per_mol": -62.1, "b_at_equilibrium": ">99"}
{"tautomer_a": "C[Si](C)(C)CC(=N)S", "tautomer_b": "C[Si](C)(C)CC(N)=S", "delta_h_a_to_b_kj_per_mol": -40.2, "delta_g_a_to_b_kj_per_mol": -40.0, "b_at_equilibrium": ">99"}